Computed electron affinities of radicals (gas phase, 298.15 K, machine-learned potential, ±0.5 kcal/mol)

{"radical": "COC(=O)[CH]N=CCc1ccccc1", "anion": "COC(=O)[CH-]N=CCc1ccccc1", "electron_affinity_kcal_per_mol": 45.1}
{"radical": "COCC=N[CH]C=O", "anion": "COCC=N[CH-]C=O", "electron_affinity_kcal_per_mol": 50.4}
{"radical": "COCC=NCC[NH]", "anion": "COCC=NCC[NH-]", "electron_affinity_kcal_per_mol": 25.1}